Binding of pairs of molecules (calculated, isolated molecules, best geometry found, against the relaxed molecules far apart, ±0.4 kJ/mol)

pair: interaction energy (kJ/mol)
[SiH3][C@@H]1CSCS1 with CSC: -19.9